Calculated positions (Å) and forces (eV/Å, ±0.009), distorted molecules. Atoms in the order of the SMILES, hydrogens last

C#C/C=C\CO[C@H](C=C)c1ccc([N+](=O)[O-])cc1:

Energy above the relaxed shape: 3.332 eV

atom,x (Å),y (Å),z (Å),Fx (eV/Å),Fy (eV/Å),Fz (eV/Å)
C1,2.179,-2.765,1.098,-3.704,-5.119,3.499
C2,2.683,-1.934,0.458,2.742,4.175,-2.944
C3,3.396,-0.879,-0.256,1.799,-7.753,-0.297
C4,3.159,0.330,-0.136,-2.186,9.901,-1.129
C5,2.002,1.078,0.551,0.406,-3.227,3.864
O6,1.175,1.886,-0.191,-1.388,-1.318,-1.816
C7,0.337,1.055,-1.116,0.760,1.334,0.650
C8,-0.367,1.969,-2.075,1.545,-2.516,1.748
C9,-0.234,3.229,-2.135,1.580,5.758,2.656
C10,-0.633,0.197,-0.383,-0.645,1.545,1.984
C11,-0.790,-1.165,-0.481,2.509,-0.892,-3.485
C12,-1.774,-1.883,0.140,2.234,-3.626,-2.048
C13,-2.533,-1.319,1.031,-3.748,5.534,4.748
N14,-3.554,-2.059,1.838,0.074,4.200,1.004
O15,-4.270,-1.433,2.667,1.117,-0.908,-1.459
O16,-3.552,-3.207,1.657,-0.684,-4.557,-0.275
C17,-2.499,0.075,1.364,4.435,0.361,-4.025
C18,-1.387,0.881,0.553,-4.797,-5.553,2.427
H19,1.559,-3.547,1.623,1.340,1.478,-0.915
H20,4.261,-1.210,-0.869,-0.729,0.122,0.440
H21,3.668,1.110,-0.766,0.198,-1.151,0.535
H22,1.468,0.186,1.175,0.392,2.043,-1.380
H23,2.386,1.725,1.370,0.095,-0.321,-0.667
H24,0.996,0.409,-1.632,0.931,-0.616,-0.847
H25,-0.947,1.492,-2.749,-1.914,-1.655,-2.080
H26,-0.798,3.897,-2.767,0.036,-0.282,-0.345
H27,0.386,3.796,-1.297,-1.167,-1.324,-2.010
H28,-0.078,-1.648,-1.273,-1.507,0.478,1.696
H29,-1.849,-2.972,0.013,0.060,0.609,-0.157
H30,-3.178,0.566,2.019,-0.216,0.071,0.394
H31,-1.483,1.876,0.678,0.428,3.209,0.235

COc1ccc(N)s1:

Energy above the relaxed shape: 3.654 eV

atom,x (Å),y (Å),z (Å),Fx (eV/Å),Fy (eV/Å),Fz (eV/Å)
C1,-1.411,-2.401,-0.435,0.865,-8.710,-1.676
O2,-1.314,-1.712,0.695,1.386,2.142,1.230
C3,-0.531,-0.650,0.397,1.445,4.912,3.898
C4,-0.023,0.066,-0.622,-1.667,-8.535,-7.935
C5,0.891,1.043,-0.708,-1.123,3.516,6.560
C6,0.733,1.649,0.559,1.963,-0.292,1.948
N7,1.336,2.815,1.183,1.201,-0.456,0.086
S8,-0.102,0.588,1.701,-0.504,-0.324,-0.015
H9,-1.967,-1.914,-1.155,-0.863,1.025,-1.804
H10,-0.340,-2.893,-0.888,-2.603,1.889,1.155
H11,-2.000,-3.502,-0.206,1.332,3.192,-0.402
H12,-0.031,-0.605,-1.605,-0.454,1.387,1.396
H13,1.355,1.664,-1.351,1.221,0.847,-3.108
H14,2.067,2.652,1.946,-1.710,-0.326,-1.357
H15,1.850,3.374,0.498,-0.488,-0.266,0.024